Calculated enthalpies of isomers (isolated molecules, 298.15 K)

**C12H26N2O2Si (±1.1 kJ/mol)**

isomer	ΔH relative to the lowest isomer listed (kJ/mol)
CN(CO)C[Si](C)(C)[C@H]1CCN[C@H](C=O)CC1	4
CN(CO)C[Si](C)(C)[C@H]1CCN[C@@H](C=O)CC1	0

**C15H28N2O (±3 kJ/mol)**

isomer	ΔH relative to the lowest isomer listed (kJ/mol)
C#C[C@H]1CCCC[C@@H](N(C)COCCNC)CC1	285
CC(C)NC[C@H]1C[C@H]2CN[C@H]3C[C@@H](CO)[C@@H]3[C@H]2C1	114
CN([C@H]1CCCCN1)[C@H]1CCC[C@H]2CCCO[C@@H]21	18
C1CCC[C@H](O[C@]23CCCC[C@@H]2CCN3)NCC1	0

**C8H14OSi (±0.8 kJ/mol)**

isomer	ΔH relative to the lowest isomer listed (kJ/mol)
CC#C/C=C/O[Si](C)(C)C	2
CC#C/C=C\O[Si](C)(C)C	0